# Enthalpies of isomers (computed, isolated molecules, 298.15 K)

## C10H14N2OS2 (±0.7 kcal/mol)

| isomer | ΔH relative to the lowest isomer listed (kcal/mol) |
| --- | --- |
| CSc1cc(C(N)=O)c(SCN)cc1C | 0.0 |
| O[C@H](c1ncsn1)[C@@H]1C[C@@H]2CSC[C@@H]2C1 | 11.9 |

## C16H21NO3S (±0.3 kcal/mol)

| isomer | ΔH relative to the lowest isomer listed (kcal/mol) |
| --- | --- |
| CS(=O)(=O)[C@H]1C[C@H]2C[C@H](C(=O)c3ccccc3)NCC[C@H]21 | 3.5 |
| CS(=O)(=O)[C@H]1C[C@H]2C[C@@H](C(=O)c3ccccc3)NCC[C@H]21 | 5.2 |
| CS(=O)(=O)[C@H]1C[C@H]2C[C@H](C(=O)c3ccccc3)NCC[C@@H]21 | 0.0 |
| CS(=O)(=O)[C@H]1C[C@H]2C[C@@H](C(=O)c3ccccc3)NCC[C@@H]21 | 2.0 |

## C11H16S (±0.5 kcal/mol)

| isomer | ΔH relative to the lowest isomer listed (kcal/mol) |
| --- | --- |
| CS[C@H](C)CCc1ccccc1 | 0.7 |
| C[C@H](CS)CCc1ccccc1 | 0.0 |
| CCCSCCc1ccccc1 | 2.5 |
| CSCC(C)(C)c1ccccc1 | 1.0 |
| CSCC[C@H](C)c1ccccc1 | 1.5 |

## C7H13NO (±0.4 kcal/mol)

| isomer | ΔH relative to the lowest isomer listed (kcal/mol) |
| --- | --- |
| C=CCO[C@H]1CCCN1 | 46.0 |
| C[C@H]1CCC[C@@H]1C(N)=O | 0.0 |

## C5H8BNO4S (±0.2 kcal/mol)

| isomer | ΔH relative to the lowest isomer listed (kcal/mol) |
| --- | --- |
| CS[C@H]1C(=O)NC(=O)[C@H]1B(O)O | 2.9 |
| CS[C@H]1C(=O)NC(=O)[C@@H]1B(O)O | 0.0 |

## C17H30NO3P (±0.3 kcal/mol)

| isomer | ΔH relative to the lowest isomer listed (kcal/mol) |
| --- | --- |
| C=C[C@]1(/C=N/O)CCC[C@@H](P(C)C)[C@@H](C(=O)O)[C@@H]1C(C)(C)C | 1.7 |
| C=C[C@]1(/C=N/O)CCC[C@@H](P(C)C)[C@H](C(=O)O)[C@H]1C(C)(C)C | 1.7 |
| C=C[C@]1(/C=N\O)CCC[C@H](P(C)C)[C@@H](C(=O)O)[C@H]1C(C)(C)C | 6.5 |
| C=C[C@]1(/C=N/O)CCC[C@H](P(C)C)[C@H](C(=O)O)[C@H]1C(C)(C)C | 0.0 |